**Tautomers (computed, gas phase, 298.15 K, from a machine-learned potential, ±0.02 eV)**

{"tautomer_a": "C[Si](C)(C)CC(N=O)c1ccco1", "tautomer_b": "C[Si](C)(C)CC(=NO)c1ccco1", "delta_h_a_to_b_ev": -0.858, "delta_g_a_to_b_ev": -0.829, "b_at_equilibrium": ">99"}
{"tautomer_a": "C=Cc1cc(C(N)=O)[nH]n1", "tautomer_b": "CC=C1C=C(C(N)=O)N=N1", "delta_h_a_to_b_ev": 0.843, "delta_g_a_to_b_ev": 0.866, "b_at_equilibrium": "<1"}
{"tautomer_a": "C=Cc1cc(C(N)=O)[nH]n1", "tautomer_b": "C=Cc1cc(C(N)=O)n[nH]1", "delta_h_a_to_b_ev": -0.022, "delta_g_a_to_b_ev": -0.006, "b_at_equilibrium": 56}
{"tautomer_a": "C=Cc1cc(C(N)=O)[nH]n1", "tautomer_b": "C=Cc1cc(C(=N)O)n[nH]1", "delta_h_a_to_b_ev": 0.530, "delta_g_a_to_b_ev": 0.577, "b_at_equilibrium": "<1"}
{"tautomer_a": "C=Cc1cc(C(N)=O)[nH]n1", "tautomer_b": "CC=C1C=C(C(=N)O)N=N1", "delta_h_a_to_b_ev": 1.378, "delta_g_a_to_b_ev": 1.416, "b_at_equilibrium": "<1"}
{"tautomer_a": "CSCNC(=O)NCC=O", "tautomer_b": "CSCN=C(O)NC=CO", "delta_h_a_to_b_ev": 0.789, "delta_g_a_to_b_ev": 0.825, "b_at_equilibrium": "<1"}
{"tautomer_a": "CSCNC(=O)NCC=O", "tautomer_b": "CSCNC(O)=NCC=O", "delta_h_a_to_b_ev": 0.711, "delta_g_a_to_b_ev": 0.730, "b_at_equilibrium": "<1"}
{"tautomer_a": "CSCNC(=O)NCC=O", "tautomer_b": "CSCN=C(O)NCC=O", "delta_h_a_to_b_ev": 0.561, "delta_g_a_to_b_ev": 0.582, "b_at_equilibrium": "<1"}
{"tautomer_a": "CSCNC(=O)NCC=O", "tautomer_b": "CSCNC(O)=NC=CO", "delta_h_a_to_b_ev": 0.799, "delta_g_a_to_b_ev": 0.800, "b_at_equilibrium": "<1"}
{"tautomer_a": "O=NOCC(=O)CS", "tautomer_b": "O=NOCC(O)C=S", "delta_h_a_to_b_ev": 0.458, "delta_g_a_to_b_ev": 0.481, "b_at_equilibrium": "<1"}
{"tautomer_a": "O=NOCC(=O)CS", "tautomer_b": "O=NOC=C(O)CS", "delta_h_a_to_b_ev": 0.309, "delta_g_a_to_b_ev": 0.306, "b_at_equilibrium": "<1"}
{"tautomer_a": "O=NOCC(=O)CS", "tautomer_b": "O=NOCC(O)=CS", "delta_h_a_to_b_ev": 0.195, "delta_g_a_to_b_ev": 0.212, "b_at_equilibrium": "<1"}
{"tautomer_a": "FC(F)(F)c1ccnc(Cc2ccccc2)c1", "tautomer_b": "FC(F)(F)C1=CC(=Cc2ccccc2)NC=C1", "delta_h_a_to_b_ev": 0.676, "delta_g_a_to_b_ev": 0.670, "b_at_equilibrium": "<1"}
{"tautomer_a": "CC(=O)Oc1cccc(C(=O)CS)c1", "tautomer_b": "C=C(O)Oc1cccc(C(=O)CS)c1", "delta_h_a_to_b_ev": 1.084, "delta_g_a_to_b_ev": 1.092, "b_at_equilibrium": "<1"}
{"tautomer_a": "CC(=O)Oc1cccc(C(=O)CS)c1", "tautomer_b": "CC(=O)Oc1cccc(C(O)C=S)c1", "delta_h_a_to_b_ev": 0.615, "delta_g_a_to_b_ev": 0.622, "b_at_equilibrium": "<1"}
{"tautomer_a": "CC(=O)Oc1cccc(C(=O)CS)c1", "tautomer_b": "C=C(O)Oc1cccc(C(O)C=S)c1", "delta_h_a_to_b_ev": 1.691, "delta_g_a_to_b_ev": 1.716, "b_at_equilibrium": "<1"}
{"tautomer_a": "CC(=O)Oc1cccc(C(=O)CS)c1", "tautomer_b": "CC(=O)Oc1cccc(C(O)=CS)c1", "delta_h_a_to_b_ev": 0.263, "delta_g_a_to_b_ev": 0.263, "b_at_equilibrium": "<1"}
{"tautomer_a": "NC(CCl)C[N+](=O)[O-]", "tautomer_b": "NC(C=[N+]([O-])O)CCl", "delta_h_a_to_b_ev": 0.516, "delta_g_a_to_b_ev": 0.516, "b_at_equilibrium": "<1"}
{"tautomer_a": "O=C(Nc1cnccn1)C1CCCSC1", "tautomer_b": "O=C(N=c1cncc[nH]1)C1CCCSC1", "delta_h_a_to_b_ev": 0.382, "delta_g_a_to_b_ev": 0.409, "b_at_equilibrium": "<1"}
{"tautomer_a": "O=C(Nc1cnccn1)C1CCCSC1", "tautomer_b": "OC(N=c1cncc[nH]1)=C1CCCSC1", "delta_h_a_to_b_ev": 1.360, "delta_g_a_to_b_ev": 1.367, "b_at_equilibrium": "<1"}
{"tautomer_a": "O=C(Nc1cnccn1)C1CCCSC1", "tautomer_b": "OC(Nc1cnccn1)=C1CCCSC1", "delta_h_a_to_b_ev": 0.904, "delta_g_a_to_b_ev": 0.908, "b_at_equilibrium": "<1"}
{"tautomer_a": "O=C(Nc1cnccn1)C1CCCSC1", "tautomer_b": "OC(=Nc1cnccn1)C1CCCSC1", "delta_h_a_to_b_ev": 0.277, "delta_g_a_to_b_ev": 0.300, "b_at_equilibrium": "<1"}
{"tautomer_a": "CSc1ccnc(C)n1", "tautomer_b": "C=C1N=C(SC)C=CN1", "delta_h_a_to_b_ev": 0.958, "delta_g_a_to_b_ev": 0.974, "b_at_equilibrium": "<1"}
{"tautomer_a": "CSc1ccnc(C)n1", "tautomer_b": "C=C1N=CC=C(SC)N1", "delta_h_a_to_b_ev": 1.245, "delta_g_a_to_b_ev": 1.243, "b_at_equilibrium": "<1"}
{"tautomer_a": "CCC1CNC(C(C)=O)C1", "tautomer_b": "CCC1CNC(=C(C)O)C1", "delta_h_a_to_b_ev": 0.322, "delta_g_a_to_b_ev": 0.344, "b_at_equilibrium": "<1"}
{"tautomer_a": "CCC1CNC(C(C)=O)C1", "tautomer_b": "C=C(O)C1CC(CC)CN1", "delta_h_a_to_b_ev": 0.419, "delta_g_a_to_b_ev": 0.473, "b_at_equilibrium": "<1"}
{"tautomer_a": "C=CCOC(=O)CO[N+](=O)[O-]", "tautomer_b": "C=CCOC(O)=CO[N+](=O)[O-]", "delta_h_a_to_b_ev": 1.116, "delta_g_a_to_b_ev": 1.090, "b_at_equilibrium": "<1"}